# Effects of one substituent (computed, gas phase, 298.15 K, ±2 kJ/mol)

## Bond dissociation enthalpy

substituent	molecule	product	bond dissociation enthalpy (kJ/mol)
benzyl	COC(=O)CC(=O)CCc1ccccc1	[CH2]C(=O)OC + O=[C]CCc1ccccc1	328
carbamoyl	COC(=O)CC(=O)CC(N)=O	[CH2]C(=O)OC + NC(=O)C[C]=O	333
phenyl	COC(=O)CC(=O)Cc1ccccc1	[CH2]C(=O)OC + O=[C]Cc1ccccc1	334
acetamido	COC(=O)CC(=O)CNC(C)=O	[CH2]C(=O)OC + CC(=O)NC[C]=O	338
carboxy	COC(=O)CC(=O)CC(=O)O	[CH2]C(=O)OC + O=[C]CC(=O)O	338

substituent	molecule	product	bond dissociation enthalpy (kJ/mol)
phenyl	O=[N+]([O-])NCCc1ccccc1	[CH2]N[N+](=O)[O-] + [CH2]c1ccccc1	309
carboxy	O=C(O)CCN[N+](=O)[O-]	[CH2]C(=O)O + [CH2]N[N+](=O)[O-]	340
methyl	CCCN[N+](=O)[O-]	[CH2]C + [CH2]N[N+](=O)[O-]	351
H	CCN[N+](=O)[O-]	[CH3] + [CH2]N[N+](=O)[O-]	355
trifluoromethyl	O=[N+]([O-])NCCC(F)(F)F	[CH2]N[N+](=O)[O-] + [CH2]C(F)(F)F	362

## Deprotonation enthalpy

substituent	molecule	product	deprotonation enthalpy (kJ/mol)
4-pyridyl	CC(=O)CCC(=O)C(=O)Cc1ccncc1	CC(=O)C[CH-]C(=O)C(=O)Cc1ccncc1	1412
fluoro	CC(=O)CCC(=O)C(=O)CF	CC(=O)C[CH-]C(=O)C(=O)CF	1416
H	CC(=O)CCC(=O)C(C)=O	CC(=O)C[CH-]C(=O)C(C)=O	1444
methyl	CCC(=O)C(=O)CCC(C)=O	CCC(=O)C(=O)[CH-]CC(C)=O	1446
trimethylsilyl	CC(=O)CCC(=O)C(=O)C[Si](C)(C)C	CC(=O)C[CH-]C(=O)C(=O)C[Si](C)(C)C	1469